Bond dissociation enthalpies, calculated (gas phase, 298.15 K, machine-learned potential, ±2 kJ/mol):

CCCC=NCC(C)(C)C

bond	radicals formed	bond dissociation enthalpy (kJ/mol)
C-H	[CH2]C(C)(C)CN=CCCC + [H] (hydrogen atom)	428.9
C-H	[CH2]CCC=NCC(C)(C)C + [H] (hydrogen atom)	425.6
C-H	C[CH]CC=NCC(C)(C)C + [H] (hydrogen atom)	413.5
C-H	CCC[C]=NCC(C)(C)C + [H] (hydrogen atom)	403.8
C-C	[CH2]CC + [CH]=NCC(C)(C)C	376.8
C-C	[CH3] (methyl radical) + [CH2]CC=NCC(C)(C)C	375.0
C-C	CCCC=NC[C](C)C + [CH3] (methyl radical)	370.0
C-H	CCCC=N[CH]C(C)(C)C + [H] (hydrogen atom)	367.2
C-H	CC[CH]C=NCC(C)(C)C + [H] (hydrogen atom)	365.9
C-C	[CH2]C (ethyl radical) + [CH2]C=NCC(C)(C)C	325.4
C-C	[CH2]N=CCCC + C[C](C)C (tert-butyl radical)	320.9
C-N	CCCC=[N] + [CH2]C(C)(C)C	320.1

CCCC=NCC(C)=O

bond	radicals formed	bond dissociation enthalpy (kJ/mol)
C-H	[CH2]CCC=NCC(C)=O + [H] (hydrogen atom)	424.3
C-H	C[CH]CC=NCC(C)=O + [H] (hydrogen atom)	414.3
C-H	CCC[C]=NCC(C)=O + [H] (hydrogen atom)	407.0
C-H	[CH2]C(=O)CN=CCCC + [H] (hydrogen atom)	400.9
C-C	[CH2]CC + [CH]=NCC(C)=O	381.7
C-C	[CH3] (methyl radical) + [CH2]CC=NCC(C)=O	377.9
C-H	CC[CH]C=NCC(C)=O + [H] (hydrogen atom)	366.1
C-C	CCCC=NC[C]=O + [CH3] (methyl radical)	357.6
C-H	CCCC=N[CH]C(C)=O + [H] (hydrogen atom)	341.7
C-C	[CH2]C (ethyl radical) + [CH2]C=NCC(C)=O	325.7
C-C	[CH2]N=CCCC + C[C]=O (acetyl radical)	300.0
C-N	CCCC=[N] + [CH2]C(C)=O	287.6

CCCC=NCC(C)C

bond	radicals formed	bond dissociation enthalpy (kJ/mol)
C-H	[CH2]C(C)CN=CCCC + [H] (hydrogen atom)	426.4
C-H	[CH2]CCC=NCC(C)C + [H] (hydrogen atom)	425.5
C-H	C[CH]CC=NCC(C)C + [H] (hydrogen atom)	413.7
C-H	CCCC=NC[C](C)C + [H] (hydrogen atom)	407.7
C-H	CCC[C]=NCC(C)C + [H] (hydrogen atom)	403.5
C-C	[CH2]CC + [CH]=NCC(C)C	375.3
C-C	[CH3] (methyl radical) + [CH2]CC=NCC(C)C	375.0
C-C	C[CH]CN=CCCC + [CH3] (methyl radical)	373.4
C-H	CC[CH]C=NCC(C)C + [H] (hydrogen atom)	366.5
C-H	CCCC=N[CH]C(C)C + [H] (hydrogen atom)	365.0
C-C	[CH2]C (ethyl radical) + [CH2]C=NCC(C)C	324.1
C-C	[CH2]N=CCCC + C[CH]C (isopropyl radical)	323.0
C-N	CCCC=[N] + [CH2]C(C)C	316.3

CCCC=NCC(F)(F)F

bond	radicals formed	bond dissociation enthalpy (kJ/mol)
C-F	CCCC=NC[C](F)F + [F] (fluorine atom)	534.1
C-H	[CH2]CCC=NCC(F)(F)F + [H] (hydrogen atom)	424.5
C-H	C[CH]CC=NCC(F)(F)F + [H] (hydrogen atom)	414.9
C-H	CCC[C]=NCC(F)(F)F + [H] (hydrogen atom)	407.5
C-C	[CH2]CC + [CH]=NCC(F)(F)F	384.3
C-H	CCCC=N[CH]C(F)(F)F + [H] (hydrogen atom)	379.7
C-C	[CH3] (methyl radical) + [CH2]CC=NCC(F)(F)F	375.9
C-C	[CH2]N=CCCC + F[C](F)F	369.4
C-H	CC[CH]C=NCC(F)(F)F + [H] (hydrogen atom)	367.6
C-C	[CH2]C (ethyl radical) + [CH2]C=NCC(F)(F)F	328.6
C-N	CCCC=[N] + [CH2]C(F)(F)F	319.7

CCCC=NCC1CC1

bond	radicals formed	bond dissociation enthalpy (kJ/mol)
C-H	CCCC=NCC1[CH]C1 + [H] (hydrogen atom)	455.1
C-H	CCCC=NC[C]1CC1 + [H] (hydrogen atom)	450.1
C-H	[CH2]CCC=NCC1CC1 + [H] (hydrogen atom)	423.7
C-H	C[CH]CC=NCC1CC1 + [H] (hydrogen atom)	413.0
C-H	CCC[C]=NCC1CC1 + [H] (hydrogen atom)	403.8
C-C	[CH2]CC + [CH]=NCC1CC1	376.5
C-C	[CH3] (methyl radical) + [CH2]CC=NCC1CC1	375.3
C-H	CC[CH]C=NCC1CC1 + [H] (hydrogen atom)	367.6
C-C	[CH2]N=CCCC + [CH]1CC1	366.5
C-H	CCCC=N[CH]C1CC1 + [H] (hydrogen atom)	351.2
C-C	[CH2]C (ethyl radical) + [CH2]C=NCC1CC1	326.4
C-N	CCCC=[N] + [CH2]C1CC1	303.0

CCCC=NCC=O

bond	radicals formed	bond dissociation enthalpy (kJ/mol)
C-H	[CH2]CCC=NCC=O + [H] (hydrogen atom)	424.3
C-H	C[CH]CC=NCC=O + [H] (hydrogen atom)	414.4
C-H	CCC[C]=NCC=O + [H] (hydrogen atom)	406.6
C-C	[CH2]CC + [CH]=NCC=O	381.6
C-H	CCCC=NC[C]=O + [H] (hydrogen atom)	375.6
C-C	[CH3] (methyl radical) + [CH2]CC=NCC=O	375.5
C-H	CC[CH]C=NCC=O + [H] (hydrogen atom)	367.3
C-H	CCCC=N[CH]C=O + [H] (hydrogen atom)	344.2
C-C	[CH2]C (ethyl radical) + [CH2]C=NCC=O	326.1
C-C	[CH2]N=CCCC + [CH]=O (formyl radical)	298.0
C-N	CCCC=[N] + [CH2]C=O	280.2